Distorted molecules: calculated positions (Å) and forces (eV/Å, ±0.009); atoms in the order of the SMILES, hydrogens last

## C[C@@H]1C(=O)NC(=O)[C@@H]1c1ccc(C#N)cc1

Energy above the relaxed shape: 2.53 eV

| atom | x (Å) | y (Å) | z (Å) | Fx (eV/Å) | Fy (eV/Å) | Fz (eV/Å) |
| --- | --- | --- | --- | --- | --- | --- |
| C1 | 0.17 | -0.21 | 2.24 | 2.91 | -4.30 | -1.51 |
| C2 | -0.88 | 0.61 | 1.73 | -1.30 | 3.87 | -0.19 |
| C3 | -2.15 | 0.16 | 2.32 | -5.55 | -1.91 | 1.65 |
| O4 | -2.58 | 0.19 | 3.49 | 1.92 | 0.28 | -2.69 |
| N5 | -3.03 | -0.47 | 1.28 | 6.63 | 3.21 | -0.36 |
| C6 | -2.41 | -0.38 | 0.00 | 3.83 | 5.36 | 9.61 |
| O7 | -2.82 | -0.79 | -0.93 | -3.60 | -4.22 | -9.25 |
| C8 | -1.12 | 0.67 | 0.16 | -3.57 | -0.65 | 2.19 |
| C9 | 0.03 | 0.31 | -0.63 | 0.30 | -1.73 | -1.12 |
| C10 | 0.30 | -0.98 | -1.15 | -1.53 | 1.34 | 1.01 |
| C11 | 1.39 | -1.17 | -1.95 | 0.84 | -4.21 | 0.01 |
| C12 | 2.31 | -0.20 | -2.17 | 0.18 | 1.20 | 0.26 |
| C13 | 3.49 | -0.57 | -2.93 | 1.61 | 0.94 | -1.11 |
| N14 | 4.46 | -0.73 | -3.58 | -1.95 | 0.07 | 1.37 |
| C15 | 2.01 | 1.09 | -1.63 | 2.11 | -2.65 | -2.29 |
| C16 | 0.92 | 1.31 | -0.90 | -1.20 | 3.78 | 1.25 |
| H17 | 0.26 | -0.33 | 3.30 | -0.35 | 0.39 | 0.77 |
| H18 | 1.17 | 0.09 | 1.86 | -0.49 | -0.05 | 0.18 |
| H19 | 0.04 | -1.31 | 1.85 | 0.30 | 1.86 | 0.65 |
| H20 | -0.71 | 1.66 | 2.17 | -0.39 | -1.18 | -0.86 |
| H21 | -3.86 | -0.91 | 1.37 | -2.84 | -1.48 | 0.88 |
| H22 | -1.60 | 1.68 | -0.11 | 1.01 | -1.54 | 0.30 |
| H23 | -0.38 | -1.80 | -0.93 | 0.11 | 0.07 | -0.12 |
| H24 | 1.70 | -2.23 | -2.24 | -0.87 | 1.69 | 0.18 |
| H25 | 2.68 | 1.78 | -2.00 | 1.31 | 2.25 | -0.07 |
| H26 | 0.67 | 2.42 | -0.55 | 0.57 | -2.42 | -0.71 |

Bond to hydrogen, length, relaxed length, force on H away from its neighbour:
C1–H17 1.07 1.08 0.69
C1–H18 1.11 1.09 -0.52
C1–H19 1.17 1.09 -1.99
C2–H20 1.15 1.09 -1.46
N5–H21 0.94 1.01 3.27
C8–H22 1.15 1.10 -1.84
C10–H23 1.09 1.08 -0.15
C11–H24 1.14 1.08 -1.85
C15–H25 1.03 1.08 2.38
C16–H26 1.19 1.08 -2.58

## CC(=N)OCCC#N

Energy above the relaxed shape: 0.16 eV

| atom | x (Å) | y (Å) | z (Å) | Fx (eV/Å) | Fy (eV/Å) | Fz (eV/Å) |
| --- | --- | --- | --- | --- | --- | --- |
| C1 | -2.15 | 1.09 | -0.39 | 0.15 | -0.98 | -0.56 |
| C2 | -0.71 | 0.92 | 0.00 | -0.20 | -0.53 | -1.48 |
| N3 | -0.04 | 1.50 | 0.89 | -0.41 | 0.99 | 1.38 |
| O4 | -0.10 | 0.04 | -0.87 | -0.12 | 0.42 | 0.64 |
| C5 | 1.30 | -0.20 | -0.63 | -0.47 | 1.07 | -0.34 |
| C6 | 1.50 | -1.11 | 0.54 | 1.66 | -1.00 | -0.84 |
| C7 | 0.83 | -2.39 | 0.41 | -1.14 | -1.49 | -0.69 |
| N8 | 0.26 | -3.39 | 0.21 | 0.88 | 1.34 | 0.44 |
| H9 | -2.18 | 1.39 | -1.45 | -0.04 | 0.05 | 0.42 |
| H10 | -2.63 | 0.09 | -0.35 | 0.11 | 0.69 | 0.14 |
| H11 | -2.65 | 1.81 | 0.24 | -0.11 | 0.01 | 0.07 |
| H12 | -0.69 | 2.13 | 1.41 | 0.80 | -0.60 | -0.51 |
| H13 | 1.64 | -0.61 | -1.56 | 0.22 | -0.30 | -0.27 |
| H14 | 1.80 | 0.77 | -0.45 | -0.23 | -0.57 | 0.01 |
| H15 | 1.20 | -0.62 | 1.41 | -0.62 | 0.81 | 1.61 |
| H16 | 2.59 | -1.30 | 0.64 | -0.47 | 0.09 | -0.03 |

Bond to hydrogen, length, relaxed length, force on H away from its neighbour:
C1–H9 1.10 1.09 -0.39
C1–H10 1.11 1.09 -0.66
C1–H11 1.08 1.09 0.10
N3–H12 1.04 1.02 -1.11
C5–H13 1.07 1.08 0.42
C5–H14 1.11 1.09 -0.60
C6–H15 1.04 1.09 1.90
C6–H16 1.11 1.09 -0.48